Calculated heats of reaction (isolated molecules, 298.15 K, ±0.6 kcal/mol)

| reaction | type | heat of reaction (kcal/mol) |
| --- | --- | --- |
| NNc1c[nH]c([N+](=O)[O-])n1 + water, O = NNc1c[nH]cn1 + nitric acid, O[N+](=O)[O-] | reverse of the nitration of the aromatic ring with nitric acid | 26.9 |
| NNc1nc[nH]c1Cl + hydrogen chloride, Cl = NNc1c[nH]cn1 + chlorine, ClCl | reverse of the chlorination of the aromatic ring | 25.4 |